## Calculated enthalpies of isomers (gas phase, 298.15 K)

### C9H11NOS (±0.01 eV)

isomer: ΔH relative to the lowest isomer listed (eV)
C[S@@](=O)[C@@H]1N[C@H]1c1ccccc1: 0.000
C[S@@](=O)[C@H]1N[C@@H]1c1ccccc1: 0.034
C[S@@](=O)[C@@H]1N[C@@H]1c1ccccc1: 0.189
C[S@@](=O)[C@H]1N[C@H]1c1ccccc1: 0.194

### C3H6BNO2 (±0.007 eV)

C=C/C=N/B(O)O: 0.000
C=C/C=N\B(O)O: 0.040

### C16H19NO2 (±0.04 eV)

CC(C)c1cc2ccccc2c(N(C)C)c1C(=O)O: 0.000
CCO[C@@]1(Oc2cccc3ccccc23)CCCN1: 0.472
O=C(N[C@@H]1C[C@H]2CC[C@H]2C1)[C@@H]1COc2ccccc21: 0.742
N[C@@H]1COCC[C@H]1OCc1ccc2ccccc2c1: 0.760
NC(=O)c1cccc(C#CC2CCCOCCC2)c1: 1.797
O=Cc1ccc(/C(C[C@@H]2CCC[C@H]3C[C@@H]23)=N/O)cc1: 2.643

### C12H9N5OS2 (±0.04 eV)

O[C@@H](c1ncsn1)[C@H]1Cc2ncc3cncnc3c2S1: 0.000
C#Cc1nc(C[C@@](S)(C#N)Cc2ccnnc2O)ns1: 3.002

### C15H24F3NO4S (±0.015 eV)

O=[N+]([O-])[C@@H]1CC[C@@](F)(CCC[C@@H]2C[C@H]([C@H](O)CO)[C@@H](C(F)F)C2)S1: 0.000
O=[N+]([O-])[C@@H]1CC[C@@](F)(CCC[C@@H]2C[C@@H]([C@@H](O)CO)[C@H](C(F)F)C2)S1: 0.048
O=[N+]([O-])[C@@H]1CC[C@@](F)(CCC[C@@H]2C[C@H]([C@@H](O)CO)[C@H](C(F)F)C2)S1: 0.052
O=[N+]([O-])[C@@H]1CC[C@@](F)(CCC[C@H]2C[C@@H]([C@H](O)CO)[C@@H](C(F)F)C2)S1: 0.080

### C12H14N2O3 (±0.03 eV)

COC[C@@H]1C(=O)NC(=O)[C@H]1c1ccc(N)cc1: 0.000
COc1ccc([C@@H]2C(=O)NC(=O)[C@H]2CN)cc1: 0.066
CN(C)COC(=O)OCc1ccc(C#N)cc1: 0.995
C=CCCN(C=O)Cc1ccc([N+](=O)[O-])cc1: 3.776
C=C(C)CC(=N)OCc1ccc([N+](=O)[O-])cc1: 3.991
O=CN(Cc1ccc([N+](=O)[O-])cc1)CC1CC1: 4.043
C=CCCOC(=N)Cc1ccc([N+](=O)[O-])cc1: 4.116
O=N[C@@H](Cc1ccc([N+](=O)[O-])cc1)C1CCC1: 6.207

### C19H16N2O2 (±0.014 eV)

C=Cc1cc2ccccc2cc1OC#C[C@@H]1CN[C@@H](O)[C@@H]1C#N: 0.000
C=Cc1cc2ccccc2cc1OC#C[C@@H]1CN[C@@H](O)[C@H]1C#N: 0.095
C=Cc1cc2ccccc2cc1OC#C[C@@H]1CN[C@H](O)[C@H]1C#N: 0.133
C=Cc1cc2ccccc2cc1OC#C[C@@H]1CN[C@H](O)[C@@H]1C#N: 0.135

### C12H12O (±0.01 eV)

C=C/C=C/C=C\Oc1ccccc1: 0.000
C=C/C=C/C=C/Oc1ccccc1: 0.014
C=C/C=C\C=C/Oc1ccccc1: 0.062
C=C/C=C\C=C\Oc1ccccc1: 0.071